**Computed conformers (gas phase, atoms numbered as in the SMILES, hydrogens last, ±0.004 eV)**

O=C(O)[C@H]1NCC[C@@]2(C(=O)Nc3cccnc3)C[C@H]([N+](=O)[O-])[C@@H]12:

conformer,shape,energy above the lowest (eV)
1,O1-C2-O3-H24 1°; O1-C2-C4-N5 -133°; C7-C8-C9-O10 -4°; C8-C9-N11-C12 180°; C9-N11-C12-C13 1°,0.000
2,O1-C2-O3-H24 -1°; O1-C2-C4-N5 25°; C7-C8-C9-O10 -82°; C8-C9-N11-C12 -178°; C9-N11-C12-C13 -175°,0.020
3,O1-C2-O3-H24 1°; O1-C2-C4-N5 -128°; C7-C8-C9-O10 -86°; C8-C9-N11-C12 -176°; C9-N11-C12-C13 175°,0.057
4,O1-C2-O3-H24 176°; O1-C2-C4-N5 -149°; C7-C8-C9-O10 -4°; C8-C9-N11-C12 178°; C9-N11-C12-C13 5°; hydrogen bond O3-H···N5 2.06 Å,0.082
5,O1-C2-O3-H24 -3°; O1-C2-C4-N5 -17°; C7-C8-C9-O10 -86°; C8-C9-N11-C12 -178°; C9-N11-C12-C13 -177°,0.086

C=C(C)/C(O)=C/C(=O)CC1CC1:

conformer,shape,energy above the lowest (eV)
1,C1-C2-C4-O5 -1°; C2-C4-O5-H18 -179°; C4-C6-C7-O8 0°; C6-C7-C9-C10 -81°; C7-C9-C10-C11 -77°; hydrogen bond O5-H···O8 1.64 Å,0.000
2,C1-C2-C4-O5 0°; C2-C4-O5-H18 180°; C4-C6-C7-O8 0°; C6-C7-C9-C10 -171°; C7-C9-C10-C11 89°; hydrogen bond O5-H···O8 1.65 Å,0.001
3,C1-C2-C4-O5 1°; C2-C4-O5-H18 -180°; C4-C6-C7-O8 0°; C6-C7-C9-C10 -119°; C7-C9-C10-C11 154°; hydrogen bond O5-H···O8 1.62 Å,0.008
4,C1-C2-C4-O5 -1°; C2-C4-O5-H18 -180°; C4-C6-C7-O8 1°; C6-C7-C9-C10 -4°; C7-C9-C10-C11 -150°; hydrogen bond O5-H···O8 1.61 Å,0.012
5,C1-C2-C4-O5 1°; C2-C4-O5-H18 180°; C4-C6-C7-O8 1°; C6-C7-C9-C10 -96°; C7-C9-C10-C11 -42°; hydrogen bond O5-H···O8 1.63 Å,0.033

C=C(C)/C(O)=C\C(=O)CC1CC1:

conformer,shape,energy above the lowest (eV)
1,C1-C2-C4-O5 -65°; C2-C4-O5-H18 1°; C4-C6-C7-O8 0°; C6-C7-C9-C10 173°; C7-C9-C10-C11 -157°,0.000
2,C1-C2-C4-O5 60°; C2-C4-O5-H18 0°; C4-C6-C7-O8 6°; C6-C7-C9-C10 69°; C7-C9-C10-C11 74°,0.001
3,C1-C2-C4-O5 -64°; C2-C4-O5-H18 1°; C4-C6-C7-O8 -2°; C6-C7-C9-C10 -79°; C7-C9-C10-C11 159°,0.012
4,C1-C2-C4-O5 -65°; C2-C4-O5-H18 1°; C4-C6-C7-O8 1°; C6-C7-C9-C10 -88°; C7-C9-C10-C11 88°,0.014
5,C1-C2-C4-O5 63°; C2-C4-O5-H18 -1°; C4-C6-C7-O8 2°; C6-C7-C9-C10 -82°; C7-C9-C10-C11 159°,0.015

COC/C=C/C(=O)CC(=O)OC:

conformer,shape,energy above the lowest (eV)
1,C1-O2-C3-C4 -179°; O2-C3-C4-C5 1°; C4-C5-C6-O7 0°; C5-C6-C8-C9 178°; C6-C8-C9-O10 -95°,0.000
2,C1-O2-C3-C4 180°; O2-C3-C4-C5 0°; C4-C5-C6-O7 2°; C5-C6-C8-C9 53°; C6-C8-C9-O10 -128°,0.018
3,C1-O2-C3-C4 180°; O2-C3-C4-C5 -1°; C4-C5-C6-O7 177°; C5-C6-C8-C9 -178°; C6-C8-C9-O10 94°,0.019
4,C1-O2-C3-C4 179°; O2-C3-C4-C5 -2°; C4-C5-C6-O7 0°; C5-C6-C8-C9 -68°; C6-C8-C9-O10 6°,0.028

COC/C=C\C(=O)CC(=O)OC:

conformer,shape,energy above the lowest (eV)
1,C1-O2-C3-C4 180°; O2-C3-C4-C5 176°; C4-C5-C6-O7 5°; C5-C6-C8-C9 53°; C6-C8-C9-O10 -107°,0.000
2,C1-O2-C3-C4 179°; O2-C3-C4-C5 176°; C4-C5-C6-O7 5°; C5-C6-C8-C9 -68°; C6-C8-C9-O10 9°,0.014
3,C1-O2-C3-C4 -179°; O2-C3-C4-C5 179°; C4-C5-C6-O7 0°; C5-C6-C8-C9 67°; C6-C8-C9-O10 -4°,0.015
4,C1-O2-C3-C4 179°; O2-C3-C4-C5 -176°; C4-C5-C6-O7 -5°; C5-C6-C8-C9 -56°; C6-C8-C9-O10 -79°,0.023

O=C(O)c1nccnc1S:

conformer,shape,energy above the lowest (eV)
1,O1-C2-O3-H11 180°; O1-C2-C4-N5 -180°; N8-C9-S10-H14 180°; hydrogen bond O3-H···N5 1.92 Å,0.000
2,O1-C2-O3-H11 0°; O1-C2-C4-N5 180°; N8-C9-S10-H14 0°,0.150
3,O1-C2-O3-H11 -2°; O1-C2-C4-N5 -20°; N8-C9-S10-H14 5°,0.279

14
O=C(O)c1nccnc1S conformer 1, 0.000 eV
O -1.6295 1.0674 2.0367
C -1.1922 0.0569 1.5453
O -1.4928 -1.1441 2.0284
C -0.2743 0.0124 0.3546
N 0.0707 -1.2260 -0.0087
C 0.8785 -1.3814 -1.0483
C 1.3525 -0.2712 -1.7404
N 1.0253 0.9670 -1.3996
C 0.2082 1.1340 -0.3493
S -0.1416 2.8055 -0.0078
H -1.0259 -1.7899 1.4681
H 1.1477 -2.3887 -1.3299
H 2.0123 -0.3851 -2.5897
H -0.9389 2.5432 1.0406

14
O=C(O)c1nccnc1S conformer 2, 0.150 eV
O -2.2468 1.1773 -1.0344
C -1.0954 1.4392 -0.7813
O -0.5460 2.6357 -1.0109
C -0.1534 0.4558 -0.1857
N 1.0952 0.8597 0.0477
C 1.9324 -0.0249 0.5724
C 1.5189 -1.3212 0.8645
N 0.2791 -1.7380 0.6396
C -0.5783 -0.8550 0.1107
S -2.2091 -1.4235 -0.1796
H -1.2482 3.1747 -1.3969
H 2.9456 0.2993 0.7632
H 2.2036 -2.0429 1.2898
H -1.8978 -2.6363 0.3009

14
O=C(O)c1nccnc1S conformer 3, 0.279 eV
O 0.5892 -1.8082 2.2739
C 0.1524 -0.7730 1.8592
O -0.4603 0.1384 2.6397
C 0.2207 -0.3360 0.4279
N 1.1622 -0.9607 -0.2794
C 1.2730 -0.6539 -1.5640
C 0.4226 0.2726 -2.1572
N -0.5252 0.8984 -1.4708
C -0.6352 0.6122 -0.1673
S -1.9119 1.4648 0.6912
H -0.4850 -0.2367 3.5293
H 2.0441 -1.1569 -2.1302
H 0.5030 0.5164 -3.2081
H -2.3496 2.0225 -0.4443